Computed geometry (isolated molecules, Å, at the energy minimum)

30
C14H8N6O2
C 0.3553 -0.2489 1.2723
H 2.5548 -0.2054 1.6421
C -0.2952 0.0497 0.0168
N 3.2281 -0.6136 4.7613
H -0.0238 2.3491 -4.3925
H -3.2992 -0.2318 -5.4546
O 1.6705 1.6039 -2.6115
C 0.7248 0.9357 -2.2489
H -1.4722 -0.7762 2.2146
N 1.2141 -0.7914 5.5958
O 1.8883 0.3275 -0.2471
H -1.9427 1.8136 -5.9315
N 2.3277 -0.6383 3.7196
C 0.6857 0.3971 -0.8703
H 2.9509 -0.7070 6.8610
H 0.4379 -0.8840 6.2256
C -0.4190 0.6421 -3.1616
N -0.1302 -0.8425 3.6776
C 1.6910 -0.0693 1.0201
C -2.4683 0.0455 -4.8229
C -0.4170 -0.6442 2.4418
C 2.5373 -0.7032 5.8690
N -1.1349 -0.4525 -2.8965
H -2.7098 -1.6284 -3.4883
C -0.6569 1.4878 -4.2412
C -1.7126 1.1814 -5.0861
N -2.8619 0.0408 -0.2077
C 1.1222 -0.7414 4.2347
C -2.1408 -0.7388 -3.7224
C -1.7042 0.0428 -0.1693
SMILES: N#Cc1c(/C=N\c2nnc[nH]2)coc1C(=O)c1ccccn1

39
C12H24N2O
H 3.8232 -2.6056 -2.1104
C 2.4820 -1.2160 -1.4553
H -0.6819 1.1933 1.5092
H -3.4076 -0.6870 2.5365
H -0.1762 1.5730 -3.0065
C 1.2646 0.8037 -0.5711
H 2.2501 -1.8694 1.3711
H 0.2581 -1.1039 2.5830
H 1.4857 1.1363 -1.5845
H 0.8689 -2.0375 0.3087
C 0.6387 -0.4783 1.7736
C -1.8339 -1.8688 0.8477
H 4.1819 -1.9653 -0.5440
N -1.8360 -0.4592 1.1916
H -0.7949 3.0533 0.4241
H -2.8597 -2.2351 0.8686
N 3.6269 -1.9492 -1.3770
O 1.7595 -1.2564 -2.4336
H -1.2457 -2.4861 1.5446
H -2.4605 0.7903 2.7415
H -0.3717 -0.4805 -0.9824
H -1.5933 3.6064 -1.0422
C -1.1550 1.4926 -1.0669
C -0.2160 0.4532 -0.4362
C 1.4943 -1.3052 0.8222
H 1.2693 0.2788 2.2457
C -2.3998 -0.2731 2.5141
H -1.8640 2.0784 -3.0285
H 3.1061 -0.0172 0.1929
C -1.1627 1.3696 -2.5868
H -1.4493 0.3652 -2.8979
C 2.1658 -0.3887 -0.2233
H -2.1567 1.2513 -0.7024
C -0.5406 0.2135 1.0453
H 0.1280 3.2472 -1.0673
H -1.4462 -2.0192 -0.1574
H -1.8200 -0.7646 3.3114
H 1.5003 1.6326 0.1008
C -0.8318 2.9273 -0.6587
SMILES: CC(C)[C@H]1C[C@H](C(N)=O)CC[C@@H]1N(C)C

39
C12H24N2O
C -0.0787 -1.4755 -2.8040
H -0.4826 -4.0192 0.7885
C -1.2386 -1.6455 1.4152
H -1.7655 0.3295 -3.7606
C 0.3047 -3.2767 0.6609
H 1.4362 2.2375 0.4984
C 0.7167 -0.9866 0.0198
N -0.2981 -1.9913 0.3645
H -1.3666 1.0756 0.3333
H -1.7150 -0.6906 1.2145
H 1.7644 -1.2372 1.8961
H -2.0161 -2.4087 1.4480
C 1.5377 -0.4294 1.1969
H -1.6253 -0.7962 -1.5036
C 0.8976 0.7392 1.9387
H 0.1401 -2.3474 -2.1919
C 0.1897 0.1503 -0.8872
H -0.3346 1.2715 -3.3494
H -0.7309 -1.7950 -3.6170
H 1.3070 4.3256 1.1962
H 2.5003 -0.0944 0.7978
C -1.1962 0.7460 -2.9295
C -0.1675 2.9735 1.7252
H 0.9119 -3.2760 1.5795
H -1.8298 1.4785 -2.4334
H 1.5923 1.1179 2.6918
H 0.9395 -3.5906 -0.1673
C -0.7443 -0.3702 -1.9904
H 1.4240 -1.5424 -0.5991
H 0.0267 4.9515 2.1814
H 1.0868 0.5393 -1.3922
C -0.4101 1.3339 -0.1234
O -1.2167 2.8007 2.3178
H -0.7776 -1.5998 2.4124
H -0.6119 2.1461 -0.8230
N 0.4598 4.1798 1.7080
H -0.0053 0.4369 2.4662
H 0.8534 -1.1167 -3.2485
C 0.5228 1.8559 0.9693
SMILES: CC(C)[C@H]1C[C@@H](C(N)=O)CC[C@H]1N(C)C

39
C12H24N2O
H -2.3924 1.9402 -1.4666
H 0.0168 2.4566 -1.1786
H 1.8176 -0.0642 2.2762
H 3.4982 0.3855 -1.5661
C -2.2994 -0.0279 -0.5760
H 1.9402 -2.7463 -0.3430
H -1.9698 1.9175 0.2384
C 0.5161 0.6937 -0.0280
C -0.3285 1.4261 -1.0775
N 1.9623 0.8140 -0.2337
H -1.7785 -1.8217 0.5016
H 3.5503 2.1226 0.0703
H 2.8572 -1.4327 0.4077
H 2.5369 -2.9203 1.3064
H 0.1869 -0.4337 2.8604
C -1.8059 1.4093 -0.7142
H -2.2196 -0.5248 -1.5490
N -4.6196 -0.6938 -0.9243
H -1.6083 -0.3345 1.4185
H 1.5119 -1.5460 3.1810
C 0.0548 -0.7650 0.1002
C 2.4616 2.1278 0.1217
H 0.1743 -1.2495 -0.8774
C 0.8260 -1.6114 1.1360
H 2.0195 -0.5302 -1.8403
H 2.1693 2.3682 1.1435
C 2.4097 0.4474 -1.5642
H 0.1652 -2.4523 1.3738
C 1.0957 -0.8643 2.4390
H 0.3191 1.1726 0.9370
H 2.1013 2.9308 -0.5386
H -5.5908 -0.6950 -0.6709
H 2.1140 1.1701 -2.3380
C 2.1192 -2.2105 0.5909
C -1.4408 -0.7846 0.4368
C -3.7438 -0.0377 -0.1161
H -0.1912 0.9467 -2.0513
O -4.0973 0.4948 0.9192
H -4.3380 -1.0772 -1.8046
SMILES: CC(C)[C@H]1C[C@@H](C(N)=O)CC[C@@H]1N(C)C

23
C7H12N2O2
H 0.9433 3.1282 0.1362
H 1.2409 -0.6655 0.9031
C -1.3934 2.4544 1.0350
H -1.0313 3.4275 1.3597
N -0.2591 1.5704 0.8123
C 0.6226 2.1423 -0.1943
H 2.2984 -4.0239 -2.0906
C -0.7220 0.2471 0.4213
H -1.3803 0.2686 -0.4608
N 1.5826 -3.3254 -2.0072
C 0.4310 -0.6789 0.1813
C 1.6611 -2.4582 -0.9605
O -2.5562 -0.9498 1.4269
C 0.4944 -1.5416 -0.8321
H -0.2929 -1.5876 -1.5753
C -1.5217 -0.3508 1.5713
H -2.0393 2.0557 1.8162
H -1.9986 2.5908 0.1267
H 1.5035 1.5181 -0.3238
H 0.7353 -3.4348 -2.5297
H -1.0618 -0.2104 2.5654
O 2.6184 -2.4240 -0.2113
H 0.1249 2.2478 -1.1699
SMILES: CN(C)[C@H](C=O)/C=C/C(N)=O

29
C12H13NO3
C 1.2911 2.0451 2.0883
H 0.2651 -3.4904 -0.3638
O 1.3403 1.4724 -0.0406
H -3.0886 -1.3085 -1.8898
C -1.1801 -0.3527 -2.0833
H 0.8543 1.0791 -3.2279
C 1.1808 0.6106 2.5017
H -2.2363 0.0449 2.0146
H -0.9283 -0.5051 0.9336
N 1.3301 2.5292 0.9079
O -0.6089 -0.0062 3.9483
H -2.1686 -3.3237 -0.7839
H 2.1353 0.3858 -2.2194
H 1.7659 -1.6482 -1.0390
C 0.7020 -1.5748 -1.2249
H -1.2062 1.2123 1.1433
C -0.1437 -2.6119 -0.8430
C 0.9360 1.8724 -1.2836
C -2.0273 -1.3863 -1.7011
H 1.7581 0.4438 3.4073
H -1.5841 0.5297 -2.5633
O 0.4969 2.9495 -1.5501
C -1.5108 -2.5190 -1.0795
H 1.3105 2.8096 2.8556
C 1.0946 0.7076 -2.2349
C 0.1921 -0.4385 -1.8487
C -1.2321 0.2517 1.6586
H 1.5368 -0.0349 1.7011
C -0.2748 0.2565 2.8166
SMILES: CC(=O)C/C=N\OC(=O)Cc1ccccc1